## Calculated reaction energies (isolated molecules, 298.15 K, ±0.6 kcal/mol)

reaction                                                                                heat of reaction (kcal/mol)  Gibbs energy of reaction (kcal/mol)
CP(C)CC(Cl)N=[N+]=[N-] + Cl (hydrogen chloride) = CP(C)CCN=[N+]=[N-] + ClCl (chlorine)  31.0                         30.4
CP(CCl)CCN=[N+]=[N-] + Cl (hydrogen chloride) = CP(C)CCN=[N+]=[N-] + ClCl (chlorine)    26.8                         26.4
CCN=[N+]=[N-] + CP(C)C = CP(C)CCN=[N+]=[N-] + C (methane)                               -1.4                         0.6
CCP(C)C + CN=[N+]=[N-] (methyl azide) = CP(C)CCN=[N+]=[N-] + C (methane)                -4.9                         -2.1
COC(=O)CC(F)(F)Cl + Cl (hydrogen chloride) = COC(=O)CC(F)F + ClCl (chlorine)            27.4                         26.4
O=C(CC(F)F)OCCl + Cl (hydrogen chloride) = COC(=O)CC(F)F + ClCl (chlorine)              27.7                         27.0
CCC(F)F + COC=O (methyl formate) = COC(=O)CC(F)F + C (methane)                          -7.1                         -5.2
CO (methanol) + O=C(O)CC(F)F = COC(=O)CC(F)F + O (water)                                -5.3                         -4.0
CC (ethane) + CCC(=NC)OC = CCCC(=NC)OC + C (methane)                                    -3.0                         -1.8
CCCC(=NC)OCCl + Cl (hydrogen chloride) = CCCC(=NC)OC + ClCl (chlorine)                  30.1                         29.5
CCCC(NC)OC = CCCC(=NC)OC + [H][H] (hydrogen)                                            12.9                         4.4
CCC (propane) + CN=C(C)OC = CCCC(=NC)OC + C (methane)                                   -2.1                         -0.1
CC(C(O)O)S(C)=O = CC(C=O)S(C)=O + O (water)                                             11.4                         -0.9
CC(C=NO)S(C)=O + O (water) = CC(C=O)S(C)=O + NO (hydroxylamine)                         14.7                         12.7
CC(CO)S(C)=O = CC(C=O)S(C)=O + [H][H] (hydrogen)                                        21.4                         11.9
CC(C(=O)O)S(C)=O + O (water) = CC(C=O)S(C)=O + OO (hydrogen peroxide)                   91.0                         88.5